Reaction enthalpies from bond strengths, computed (isolated molecules, 298.15 K, bond dissociation enthalpies in kcal/mol, ±0.6 kcal/mol):

CN1CC(C(F)(F)F)CC1=O + bromine, BrBr → O=C1CC(C(F)(F)F)CN1Br + bromomethane, CBr: ΔH 16.2 kcal/mol
  broken: N-C in CN1CC(C(F)(F)F)CC1=O 94.5, Br-Br in bromine, BrBr 46.0
  formed: N-Br in O=C1CC(C(F)(F)F)CN1Br 54.1, C-Br in bromomethane, CBr 70.2